**Tautomeric equilibria (computed, isolated molecules, 298.15 K, ±0.4 kcal/mol)**

| tautomer A | tautomer B | ΔH (A to B) (kcal/mol) | ΔG (A to B) (kcal/mol) | B at equilibrium (%) |
| --- | --- | --- | --- | --- |
| CSC(C=O)C=Cc1ccc(C(F)(F)F)cc1 | CSC(C=Cc1ccc(C(F)(F)F)cc1)=CO | -1.8 | -1.2 | 89 |
| CSC=CC([SiH3])C=O | CSC=CC([SiH3])=CO | 5.1 | 5.2 | <1 |
| C[Si](C)(C)C=CCC=O | C[Si](C)(C)C=CC=CO | 3.4 | 3.9 | <1 |
| Cc1ccc(C(C=O)C=CCCO)cc1 | Cc1ccc(C(C=CCCO)=CO)cc1 | 1.9 | 1.2 | 12 |
| Cc1ccc(C=CC(C=O)CN)cc1 | Cc1ccc(C=CC(=CO)CN)cc1 | -0.5 | 0.4 | 33 |
| Cc1ccc(C=CCC=O)cc1 | Cc1ccc(C=CC=CO)cc1 | 2.9 | 3.4 | <1 |
| N#CC=CC(S)C=O | N#CC=CC(S)=CO | -2.5 | -1.9 | 96 |
| N#CC=CC(S)C=O | N#CC=CC(=S)CO | 8.3 | 8.4 | <1 |
| N#CCC=CC(C#N)C=O | N#CCC=CC(C#N)=CO | -4.7 | -4.1 | >99 |
| NC(=O)C(C=O)C=CC1CCC1 | N=C(O)C(C=O)C=CC1CCC1 | 12.5 | 12.3 | <1 |
| NC(=O)C(C=O)C=CC1CCC1 | NC(=O)C(C=CC1CCC1)=CO | -5.5 | -4.6 | >99 |
| NC(=O)C(C=O)C=CC1CCC1 | N=C(O)C(C=CC1CCC1)=CO | 7.2 | 8.6 | <1 |
| NC(=O)C(C=O)C=CC1CCC1 | NC(O)=C(C=O)C=CC1CCC1 | -0.5 | 1.0 | 17 |
| NC(=O)C=CCC=O | NC(=O)C=CC=CO | 2.2 | 3.9 | <1 |
| NC(=O)C=CCC=O | N=C(O)C=CC=CO | 13.3 | 14.8 | <1 |
| NC(=O)C=CCC=O | N=C(O)C=CCC=O | 11.4 | 12.3 | <1 |
| NC(=O)C=CCC=O | N=C(O)CC=CC=O | 9.7 | 10.6 | <1 |
| NC=CC(C=O)C(=O)O | NC=CC(C=O)=C(O)O | 3.6 | 3.8 | <1 |
| NC=CC(C=O)C(=O)O | N=CCC(C=O)=C(O)O | 0.8 | 1.8 | 5 |
| NC=CC(C=O)C(=O)O | NC=CC(=CO)C(=O)O | -3.1 | -3.2 | >99 |
| NC=CC(C=O)C(=O)O | N=CCC(=CO)C(=O)O | -2.7 | -2.6 | 99 |
| NC=CC(C=O)C1CC1 | N=CCC(=CO)C1CC1 | 6.8 | 6.0 | <1 |
| NC=CC(C=O)C1CC1 | N=CCC(C=O)C1CC1 | -1.1 | -2.0 | 97 |
| NC=CC(C=O)C1CC1 | NC=CC(=CO)C1CC1 | 2.3 | 2.5 | 1 |